## Calculated geometry and vibrations (isolated molecules, Å, at the energy minimum)

### CC(=O)N[C@H]1CC[C@H]2C[C@H](C(F)(F)F)NC[C@@H]2C1, C12H19F3N2O

37
CC(=O)N[C@H]1CC[C@H]2C[C@H](C(F)(F)F)NC[C@@H]2C1 C12H19F3N2O
H -0.19 -1.04 0.31
C 0.60 -0.29 0.16
C -1.14 1.50 -0.14
H 1.75 0.51 -1.46
H 2.62 -0.00 0.80
H -1.97 0.79 0.05
C -0.26 0.25 -2.16
H 0.86 1.80 0.54
N 1.57 -0.76 2.43
H -3.23 -2.42 -2.33
C 1.91 1.46 3.36
F 2.59 1.92 2.30
H -2.14 -0.62 -1.63
H 0.07 0.37 -3.19
F 2.81 1.00 4.23
H 1.04 -1.60 2.66
H -2.65 -3.14 -3.85
N -1.31 -0.76 -2.18
H -0.59 1.91 2.56
H -2.04 -3.73 -2.31
H -0.07 2.34 -1.79
O -0.23 -2.11 -3.63
H -1.70 1.85 -2.21
H -1.10 0.25 2.27
C 0.07 1.05 0.68
C -1.21 -1.88 -2.93
F 1.31 2.51 3.93
C -0.27 0.94 2.16
C 0.89 0.39 3.00
C 0.94 -0.21 -1.32
H 0.50 0.09 3.98
C -0.82 1.56 -1.63
C 1.81 -0.70 0.99
C -2.37 -2.84 -2.85
H -1.49 2.47 0.21
H 2.16 -1.69 0.68
H 1.28 -1.17 -1.69

Vibrational wavenumbers, cm⁻¹: 34, 46, 52, 55, 63, 78, 136, 164, 212, 224, 249, 271, 288, 304, 333, 347, 367, 379, 430, 445, 459, 491, 499, 505, 548, 584, 601, 613, 635, 699, 722, 765, 776, 821, 856, 866, 904, 930, 950, 960, 991, 996, 1007, 1026, 1059, 1060, 1070, 1091, 1114, 1119, 1138, 1149, 1179, 1186, 1200, 1208, 1224, 1242, 1263, 1270, 1288, 1304, 1314, 1324, 1344, 1352, 1359, 1368, 1384, 1387, 1398, 1400, 1407, 1409, 1416, 1426, 1479, 1484, 1488, 1494, 1496, 1500, 1505, 1518, 1544, 1742, 2976, 2998, 3013, 3023, 3027, 3037, 3049, 3055, 3065, 3074, 3075, 3085, 3087, 3090, 3097, 3136, 3152, 3556, 3658
Zero-point energy: 196.8 kcal/mol
Entropy at 298.15 K (vibrations below 60 cm^-1 counted as 60): 555.3 J/(mol K)
Rotational constants (GHz): 1.013, 0.193, 0.184

### CC(=O)N[C@H]1CC[C@H]2C[C@@H](C(F)(F)F)NC[C@@H]2C1, C12H19F3N2O

37
CC(=O)N[C@H]1CC[C@H]2C[C@@H](C(F)(F)F)NC[C@@H]2C1 C12H19F3N2O
H -1.71 -1.93 -2.06
H -2.65 0.16 -1.32
F 1.35 4.53 2.02
F 3.25 4.15 1.07
C 1.80 1.01 -1.14
H 0.58 1.37 1.90
H -2.33 1.03 0.97
H 1.01 -0.44 0.18
C -0.01 -0.65 -1.71
F 2.53 2.83 2.61
C -1.56 -3.58 -0.09
H 3.21 2.28 -0.39
C 0.24 2.01 1.07
C -1.59 0.35 0.54
N -0.79 -2.48 -0.31
H 1.45 1.65 -1.97
H 1.10 3.47 -0.24
C 1.45 2.74 0.50
H 2.57 0.35 -1.54
C -1.22 -1.43 -1.22
H -0.79 -5.52 0.27
C -2.23 -0.50 -0.55
H -1.25 -0.30 1.36
H -0.04 -4.30 1.30
N 2.39 1.79 -0.06
C -0.97 -4.61 0.84
H -0.47 2.73 1.47
C 2.15 3.56 1.57
H 0.10 -2.41 0.15
O -2.65 -3.72 -0.61
H 0.73 -1.33 -2.14
H -0.78 1.80 -0.80
C -0.41 1.14 0.00
H -0.34 0.01 -2.52
H -1.70 -4.84 1.61
H -3.05 -1.10 -0.16
C 0.63 0.20 -0.62

Vibrational wavenumbers, cm⁻¹: 31, 40, 49, 52, 83, 90, 133, 144, 188, 198, 244, 273, 291, 303, 332, 347, 374, 383, 411, 435, 482, 484, 490, 513, 546, 578, 593, 625, 634, 698, 715, 777, 815, 861, 864, 878, 913, 944, 959, 973, 980, 1003, 1017, 1057, 1059, 1067, 1075, 1100, 1110, 1126, 1151, 1160, 1178, 1190, 1196, 1201, 1221, 1248, 1261, 1274, 1296, 1299, 1309, 1319, 1340, 1350, 1358, 1368, 1376, 1391, 1392, 1404, 1405, 1414, 1419, 1437, 1479, 1484, 1488, 1494, 1495, 1500, 1508, 1510, 1542, 1742, 2933, 2951, 2971, 2996, 3020, 3025, 3032, 3045, 3057, 3071, 3072, 3079, 3080, 3100, 3104, 3141, 3150, 3536, 3657
Zero-point energy: 196.6 kcal/mol
Entropy at 298.15 K (vibrations below 60 cm^-1 counted as 60): 555.5 J/(mol K)
Rotational constants (GHz): 1.010, 0.168, 0.167

### CC(=O)N[C@H]1CC[C@@H]2C[C@H](C(F)(F)F)NC[C@H]2C1, C12H19F3N2O

37
CC(=O)N[C@H]1CC[C@@H]2C[C@H](C(F)(F)F)NC[C@H]2C1 C12H19F3N2O
F 4.35 2.57 2.39
C 0.78 0.04 -0.08
C -1.27 1.49 0.06
H -3.06 0.58 -0.75
F 3.44 3.68 0.78
C -1.41 -0.77 -1.02
H 2.64 -1.04 0.00
C -2.03 -2.80 -2.25
H 0.44 3.00 1.67
H -2.47 -0.16 0.74
C -2.96 -3.99 -2.32
H -1.80 2.22 0.68
C -0.11 -1.18 -0.32
H 1.84 -0.84 1.57
O -1.11 -2.65 -3.04
N 2.90 0.85 0.81
H -3.84 -3.88 -1.69
H -3.27 -4.12 -3.35
C 2.08 -0.34 0.61
H -0.36 -1.65 0.64
F 2.65 3.85 2.78
H 1.17 2.78 0.07
H 3.79 0.59 1.22
N -2.27 -1.92 -1.25
H -1.15 -0.37 -2.00
C 3.18 2.99 1.89
H -2.41 -4.88 -2.02
C 0.03 1.09 0.75
C 0.94 2.28 1.02
H -3.00 -2.12 -0.59
H 2.02 1.43 2.67
C -2.15 0.28 -0.21
H -1.03 1.99 -0.88
H 0.41 -1.92 -0.93
H -0.22 0.62 1.72
C 2.24 1.82 1.66
H 1.03 0.49 -1.04

Vibrational wavenumbers, cm⁻¹: 33, 43, 49, 64, 67, 94, 128, 144, 172, 222, 246, 248, 268, 322, 332, 347, 369, 384, 412, 423, 450, 482, 493, 504, 533, 574, 597, 604, 625, 675, 716, 782, 814, 858, 869, 889, 927, 942, 954, 987, 995, 1011, 1025, 1058, 1059, 1076, 1089, 1106, 1129, 1139, 1160, 1162, 1177, 1187, 1198, 1203, 1230, 1245, 1262, 1275, 1290, 1304, 1310, 1316, 1335, 1343, 1351, 1363, 1378, 1391, 1398, 1403, 1407, 1415, 1418, 1437, 1479, 1486, 1489, 1495, 1496, 1503, 1509, 1510, 1545, 1742, 2929, 2946, 2971, 3003, 3006, 3017, 3022, 3046, 3055, 3056, 3072, 3079, 3084, 3089, 3100, 3136, 3154, 3538, 3645
Zero-point energy: 196.6 kcal/mol
Entropy at 298.15 K (vibrations below 60 cm^-1 counted as 60): 558.3 J/(mol K)
Rotational constants (GHz): 1.240, 0.156, 0.146

### CC(=O)N[C@H]1CC[C@H]2C[C@]2(S)[C@@H]1C=O, C10H15NO2S

29
CC(=O)N[C@H]1CC[C@H]2C[C@]2(S)[C@@H]1C=O C10H15NO2S
H -2.32 1.94 -0.64
C 0.12 -1.41 2.08
H -1.68 0.31 0.86
O 1.93 -1.03 -2.20
C 0.28 -2.58 3.01
C 1.06 0.26 -0.35
H 3.02 0.44 -1.35
C 2.09 -0.16 -1.38
H -2.62 0.76 -1.92
H 0.42 -3.53 2.49
C -0.56 1.39 -1.77
H -0.60 -2.65 3.64
C 0.44 2.48 -1.98
H -0.14 -1.28 -1.22
H 1.57 0.32 0.61
H 0.10 -2.67 0.49
C -1.58 -0.06 -0.15
C -0.16 -0.71 -0.29
H 1.14 -2.39 3.66
H 0.20 3.52 -1.79
N 0.04 -1.71 0.76
H -2.29 -0.88 -0.26
H -0.12 1.66 1.57
S 0.11 2.66 0.70
C 0.50 1.63 -0.72
O 0.06 -0.26 2.50
H -0.25 0.54 -2.38
H 1.14 2.32 -2.79
C -1.90 1.09 -1.17

Vibrational wavenumbers, cm⁻¹: 50, 58, 87, 95, 102, 138, 195, 205, 219, 229, 283, 315, 347, 375, 413, 420, 440, 455, 476, 502, 545, 640, 653, 676, 725, 780, 821, 848, 860, 908, 927, 946, 970, 980, 997, 1020, 1028, 1061, 1070, 1096, 1104, 1125, 1145, 1177, 1203, 1231, 1263, 1282, 1293, 1296, 1318, 1330, 1342, 1370, 1407, 1410, 1423, 1460, 1480, 1491, 1495, 1499, 1511, 1561, 1724, 1762, 2652, 2948, 3057, 3058, 3067, 3069, 3075, 3091, 3120, 3128, 3135, 3142, 3151, 3219, 3660
Zero-point energy: 150.4 kcal/mol
Entropy at 298.15 K (vibrations below 60 cm^-1 counted as 60): 496.3 J/(mol K)
Rotational constants (GHz): 0.859, 0.515, 0.428